## Calculated effects of one substituent (isolated molecules, 298.15 K, ±3 kJ/mol)

### Bond dissociation enthalpy

substituent: molecule, product, bond dissociation enthalpy (kJ/mol)
acetyl: CC(=O)CCc1cccc(-c2ccccc2)c1, CC(=O)CCc1c[c]cc(-c2ccccc2)c1 + [H], 470.3
acetamido: CC(=O)NCCc1cccc(-c2ccccc2)c1, CC(=O)NCCc1c[c]cc(-c2ccccc2)c1 + [H], 470.4
vinyl: C=CCCc1cccc(-c2ccccc2)c1, C=CCCc1c[c]cc(-c2ccccc2)c1 + [H], 470.5
hydroxy: OCCc1cccc(-c2ccccc2)c1, OCCc1c[c]cc(-c2ccccc2)c1 + [H], 470.9
cyano: N#CCCc1cccc(-c2ccccc2)c1, N#CCCc1c[c]cc(-c2ccccc2)c1 + [H], 471.3

### Imine formation with methylamine with CN

substituent: molecule, product, reaction enthalpy (kJ/mol)
carboxy: COC(=O)CC(CC=O)C(=O)O, CN=CCC(CC(=O)OC)C(=O)O + O, -23.7
methoxy: COC(=O)CC(CC=O)OC, CN=CCC(CC(=O)OC)OC + O, -22.8
2-thienyl: COC(=O)CC(CC=O)c1cccs1, CN=CCC(CC(=O)OC)c1cccs1 + O, -19.5
H: COC(=O)CCCC=O, CN=CCCCC(=O)OC + O, -16.7
difluoromethyl: COC(=O)CC(CC=O)C(F)F, CN=CCC(CC(=O)OC)C(F)F + O, -14.2

### Proton affinity

substituent: molecule, product, proton affinity (kJ/mol)
hydroxy: CN(C)C1CCN(O)CC1, CN(C)C1CC[NH+](O)CC1, 939.9
hydroxymethyl: CN(C)C1CCN(CO)CC1, CN(C)C1CC[NH+](CO)CC1, 958.2
H: CN(C)C1CCNCC1, CN(C)C1CC[NH2+]CC1, 973.1
ethyl: CCN1CCC(N(C)C)CC1, CC[NH+]1CCC(N(C)C)CC1, 981.3
tert-butyl: CN(C)C1CCN(C(C)(C)C)CC1, CN(C)C1CC[NH+](C(C)(C)C)CC1, 1005.9